Calculated isomers (isolated molecules, 298.15 K, from a machine-learned potential, ±1.5 kJ/mol):

**C5H10N2**

{"isomer": "C=C[C@@H]1C[C@@H]1NN", "delta_h_relative_to_the_lowest_isomer_listed_kj_per_mol": 238.1}
{"isomer": "C=CC[N@@]1C[C@@H]1N", "delta_h_relative_to_the_lowest_isomer_listed_kj_per_mol": 182.7}
{"isomer": "NCC#CCCN", "delta_h_relative_to_the_lowest_isomer_listed_kj_per_mol": 175.2}
{"isomer": "C#CC[C@@H](N)CN", "delta_h_relative_to_the_lowest_isomer_listed_kj_per_mol": 167.5}
{"isomer": "C=CCN/C=C\\N", "delta_h_relative_to_the_lowest_isomer_listed_kj_per_mol": 130.9}
{"isomer": "C=CC/N=C/CN", "delta_h_relative_to_the_lowest_isomer_listed_kj_per_mol": 125.1}
{"isomer": "C=C[C@@H]1CNCN1", "delta_h_relative_to_the_lowest_isomer_listed_kj_per_mol": 109.9}
{"isomer": "C=CC1NCCN1", "delta_h_relative_to_the_lowest_isomer_listed_kj_per_mol": 106.7}
{"isomer": "NCN1C=CCC1", "delta_h_relative_to_the_lowest_isomer_listed_kj_per_mol": 80.9}
{"isomer": "CN(C)CCC#N", "delta_h_relative_to_the_lowest_isomer_listed_kj_per_mol": 65.5}
{"isomer": "CC/N=C/C=C\\N", "delta_h_relative_to_the_lowest_isomer_listed_kj_per_mol": 55.1}
{"isomer": "CC[C@@](C)(N)C#N", "delta_h_relative_to_the_lowest_isomer_listed_kj_per_mol": 0.0}

**C15H23N5O2**

{"isomer": "O=C(Nc1cnncn1)N[C@@]12CCCCC[C@@H]1OCCCC2", "delta_h_relative_to_the_lowest_isomer_listed_kj_per_mol": 11.4}
{"isomer": "O=C(Nc1cnncn1)N[C@@]12CCCCC[C@H]1OCCCC2", "delta_h_relative_to_the_lowest_isomer_listed_kj_per_mol": 0.0}

**C6H14BrFSi**

{"isomer": "C[Si](C)(C)CC[C@@H](F)Br", "delta_h_relative_to_the_lowest_isomer_listed_kj_per_mol": 0.4}
{"isomer": "C[Si](C)(C)[C@@H](Br)CCF", "delta_h_relative_to_the_lowest_isomer_listed_kj_per_mol": 0.0}

**C5H11NO2**

{"isomer": "COC/N=C/CCO", "delta_h_relative_to_the_lowest_isomer_listed_kj_per_mol": 178.1}
{"isomer": "COCCC(=N)CO", "delta_h_relative_to_the_lowest_isomer_listed_kj_per_mol": 156.4}
{"isomer": "CC(=O)OC[C@@H](C)N", "delta_h_relative_to_the_lowest_isomer_listed_kj_per_mol": 25.6}
{"isomer": "CCNC(=O)CCO", "delta_h_relative_to_the_lowest_isomer_listed_kj_per_mol": 23.1}
{"isomer": "C[C@@H](CN)CC(=O)O", "delta_h_relative_to_the_lowest_isomer_listed_kj_per_mol": 0.0}